# Computed geometry (isolated molecules, Å, at the energy minimum)

30
C9H14ClNO4S
H 1.188 1.741 1.757
O 0.266 -0.632 2.836
C 1.800 -1.419 -0.256
H -3.128 -0.637 -2.626
H 3.126 0.009 0.294
H -1.944 -0.550 1.211
C 0.473 1.938 2.551
O -1.539 0.799 3.752
C 0.724 -0.162 -2.016
H 0.646 0.881 -2.313
H 0.083 -2.617 -0.675
O -0.413 1.813 -0.400
H 0.566 -0.804 -2.884
H 2.954 -0.565 -1.962
C 2.047 -0.503 -1.380
C -2.209 -0.136 -2.337
N 2.146 -0.033 0.034
H 0.971 2.040 3.513
O -1.549 -1.014 -1.437
H -2.243 1.209 1.252
C -0.308 -0.536 -0.936
H -2.453 0.822 -1.873
C 0.328 -1.694 -0.148
Cl 2.913 -2.684 0.187
C -1.481 0.435 1.191
H -0.134 2.812 2.337
H -1.605 0.049 -3.227
S -0.568 0.531 2.734
C -0.654 0.678 -0.060
H -0.001 -1.768 0.884

Structure: CO[C@]1(C(=O)CS(C)(=O)=O)C[C@H]2N[C@@]2(Cl)C1

30
C9H14ClNO4S
H 3.148 -2.143 0.445
C -0.736 0.005 0.240
H -2.195 2.342 2.048
H -2.625 -0.982 0.727
S 3.177 0.207 0.393
H 4.030 -1.434 1.840
H -1.290 0.124 -3.146
C -1.485 0.190 -2.086
H 1.811 0.047 2.312
C 0.572 -0.648 0.698
O 0.790 -1.832 0.594
O -1.018 0.904 1.297
O 2.885 0.252 -1.012
C 1.623 0.289 1.267
C -0.441 0.700 -1.132
C -1.826 -1.059 -0.008
H -3.085 1.110 1.124
H -2.141 2.328 0.269
H 1.329 1.334 1.201
N -2.871 0.507 -1.640
C -2.316 -0.819 -1.410
H -3.488 0.465 -2.443
H 0.558 0.444 -1.487
H -0.479 1.783 -1.014
O 4.024 1.203 0.978
H -1.380 -2.048 0.059
C 3.844 -1.378 0.771
H 4.780 -1.431 0.219
C -2.178 1.711 1.165
Cl -3.015 -2.172 -2.268

Structure: CO[C@]1(C(=O)CS(C)(=O)=O)C[C@@H]2N[C@]2(Cl)C1

33
C9H12FN5O5S
H 1.734 1.558 0.908
C -2.464 0.475 -0.152
O -0.852 1.374 -1.683
H 1.778 -2.648 -1.540
H -0.819 -2.051 -0.966
N -3.141 5.182 -0.179
S -3.724 1.482 -0.943
H 0.760 1.728 2.377
O -3.819 4.097 -0.847
C 0.754 -2.649 0.337
O 2.873 -4.437 -0.046
C 0.018 -0.258 -0.144
C -0.400 -1.723 -0.013
H 0.460 -3.690 0.217
H -2.390 0.713 0.908
C 2.338 -0.880 -0.452
H 0.099 2.269 0.825
N 1.175 -0.181 -0.975
H -1.157 -1.830 0.762
N -2.235 3.296 0.448
F 1.110 -2.481 1.665
O 0.170 0.212 1.195
N 3.100 -3.238 -0.055
C -3.193 3.025 -0.395
C 1.978 -2.351 -0.511
H 2.595 -0.605 0.574
H -2.825 -0.550 -0.238
C -1.088 0.602 -0.790
N -2.261 4.669 0.532
C 0.722 1.518 1.313
H 1.358 0.758 -1.295
H 3.193 -0.675 -1.089
O 4.156 -2.713 0.253

Structure: CO[C@]1(C(=O)CSc2nnno2)C[C@H](F)[C@H]([N+](=O)[O-])CN1

33
C9H12FN5O5S
H -0.717 1.791 -1.439
C 3.660 -0.452 0.358
H 0.852 0.194 2.727
H -3.471 -0.962 -1.256
O -0.847 0.780 1.673
O -1.554 0.247 -3.221
O -1.788 -1.891 -2.961
H 1.557 0.123 -1.483
C -0.209 -0.038 2.641
C -1.609 -1.280 -0.203
H -1.408 2.509 0.028
C -2.470 -0.538 -1.206
H -0.330 -1.100 2.412
C -2.561 0.944 -0.856
N 4.416 -2.025 1.651
N -1.885 -0.739 -2.578
O 1.521 1.987 1.183
H -0.702 0.177 3.583
N 3.180 -2.121 1.558
H 1.781 1.871 -1.635
H 0.410 -1.217 0.251
O 4.805 -0.893 0.846
H -2.123 -1.242 0.762
H -3.026 1.501 -1.667
N -0.302 -0.646 -0.187
C -1.226 1.574 -0.500
S 3.673 0.932 -0.662
C 1.899 1.015 -0.968
H -1.501 -2.316 -0.510
F -3.422 1.001 0.232
C 1.095 1.283 0.306
N 2.629 -1.154 0.751
C -0.329 0.686 0.369

Structure: CO[C@]1(C(=O)CSc2nnno2)C[C@H](F)[C@@H]([N+](=O)[O-])CN1

42
C13H18ClF2N3O5
C -0.817 0.118 -0.665
H 2.994 1.201 -0.546
H -2.092 -2.147 2.982
H 1.668 -0.145 2.588
H -1.638 -1.819 -0.226
H -2.449 1.970 0.760
C 0.870 -0.062 1.850
H -2.406 2.263 -0.999
C -1.767 -0.809 0.156
Cl -1.634 -1.479 -2.841
C 2.352 1.221 0.329
O -1.516 1.109 -2.783
H -1.415 3.249 0.085
C -0.119 -1.180 2.150
N 1.301 -0.293 -1.990
H 2.272 -0.898 0.475
H 1.699 2.084 0.254
H 0.206 -2.128 1.723
H -0.375 -0.513 4.048
C -3.168 -0.453 -0.095
H 0.732 -2.742 4.494
O 1.333 1.972 -2.296
C 1.556 -0.070 0.483
C 1.520 0.856 -2.722
O -0.679 1.406 -0.182
H 0.378 0.897 2.005
F 0.524 -1.845 -0.627
C -1.335 0.141 -2.135
F -1.934 0.294 2.260
C 1.986 0.577 -4.130
N -4.255 -0.158 -0.353
O -2.400 -1.899 2.097
O 0.976 -1.909 4.085
H 1.111 0.405 -4.756
C -1.826 2.259 -0.082
C -1.548 -0.914 1.671
H 2.512 1.451 -4.500
H 2.631 -0.298 -4.189
N -0.274 -1.415 3.593
H 2.988 1.327 1.209
C 0.652 -0.456 -0.700
H 1.385 -1.166 -2.482

Structure: CO[C@]1(C(=O)Cl)[C@H](C#N)[C@](O)(F)[C@H](NO)C[C@H](C)[C@]1(F)NC(C)=O